Conformers (calculated, gas phase, atoms numbered as in the SMILES, hydrogens last, from a machine-learned potential, ±0.1 kcal/mol)

**CN(C)c1ncccc1CN**

conformer: shape | relative energy (kcal/mol)
- 1: C1-N2-C4-N5 13°; C8-C9-C10-N11 -28°; C9-C10-N11-H23 -68° | 0.00
- 2: C1-N2-C4-N5 108°; C8-C9-C10-N11 114°; C9-C10-N11-H23 56° | 0.09
- 3: C1-N2-C4-N5 117°; C8-C9-C10-N11 27°; C9-C10-N11-H23 51° | 0.87

**N[C@@H](CCCl)c1cccs1**

- 1: H11-N1-C2-C3 59°; N1-C2-C3-C4 178°; C2-C3-C4-Cl5 63°; N1-C2-C6-C7 143° | 0.00
- 2: H11-N1-C2-C3 -64°; N1-C2-C3-C4 -178°; C2-C3-C4-Cl5 63°; N1-C2-C6-C7 123° | 0.64
- 3: H11-N1-C2-C3 171°; N1-C2-C3-C4 -60°; C2-C3-C4-Cl5 -66°; N1-C2-C6-C7 113° | 0.94
- 4: H11-N1-C2-C3 59°; N1-C2-C3-C4 180°; C2-C3-C4-Cl5 176°; N1-C2-C6-C7 137° | 1.36
- 5: H11-N1-C2-C3 -64°; N1-C2-C3-C4 -61°; C2-C3-C4-Cl5 -180°; N1-C2-C6-C7 109° | 1.68

**COC(=O)O/N=C(/c1nnn[nH]1)[C@@H](C=O)[C@@H](O)/C=N/O**

- 1: C1-O2-C3-O4 0°; O2-C3-O5-N6 176°; C3-O5-N6-C7 175°; N6-C7-C8-N9 -166°; N6-C7-C13-C14 69°; hydrogen bond O17-H···N9 1.87 Å | 0.00
- 2: C1-O2-C3-O4 -1°; O2-C3-O5-N6 177°; C3-O5-N6-C7 172°; N6-C7-C8-N9 -166°; N6-C7-C13-C14 -43° | 0.74
- 3: C1-O2-C3-O4 -1°; O2-C3-O5-N6 180°; C3-O5-N6-C7 177°; N6-C7-C8-N9 -172°; N6-C7-C13-C14 124°; hydrogen bond O17-H···N19 2.02 Å | 0.95
- 4: C1-O2-C3-O4 -3°; O2-C3-O5-N6 6°; C3-O5-N6-C7 -157°; N6-C7-C8-N9 175°; N6-C7-C13-C14 -43°; hydrogen bond O17-H···O15 2.04 Å | 2.15
- 5: C1-O2-C3-O4 -1°; O2-C3-O5-N6 177°; C3-O5-N6-C7 170°; N6-C7-C8-N9 -167°; N6-C7-C13-C14 -41°; hydrogen bond O17-H···N9 2.28 Å | 2.21